## Conformers, computed (isolated molecules, atoms numbered as in the SMILES, hydrogens last, machine-learned potential, ±0.4 kJ/mol)

### COC[C@@H]1CCC=C1c1ccc([N+](=O)[O-])cc1

conformer  shape                                                                        energy above the lowest (kJ/mol)
1          C1-O2-C3-C4 179°; O2-C3-C4-C5 -70°; C7-C8-C9-C10 -12°; C11-C12-N13-O14 1°    0.00
2          C1-O2-C3-C4 179°; O2-C3-C4-C5 -69°; C7-C8-C9-C10 -19°; C11-C12-N13-O14 0°    0.21
3          C1-O2-C3-C4 178°; O2-C3-C4-C5 55°; C7-C8-C9-C10 153°; C11-C12-N13-O14 -180°  1.10
4          C1-O2-C3-C4 177°; O2-C3-C4-C5 63°; C7-C8-C9-C10 -39°; C11-C12-N13-O14 0°     1.93
5          C1-O2-C3-C4 -79°; O2-C3-C4-C5 -67°; C7-C8-C9-C10 162°; C11-C12-N13-O14 178°  4.92

### COc1ccc(C2=CCC[C@@H]2CN)cc1

conformer  shape                                                                           energy above the lowest (kJ/mol)
1          C1-O2-C3-C4 0°; C5-C6-C7-C8 -159°; C10-C11-C12-N13 -56°; C11-C12-N13-H29 -65°   0.00
2          C1-O2-C3-C4 1°; C5-C6-C7-C8 -164°; C10-C11-C12-N13 74°; C11-C12-N13-H29 175°    3.75
3          C1-O2-C3-C4 -179°; C5-C6-C7-C8 23°; C10-C11-C12-N13 69°; C11-C12-N13-H29 -174°  3.83
4          C1-O2-C3-C4 180°; C5-C6-C7-C8 19°; C10-C11-C12-N13 177°; C11-C12-N13-H29 66°    4.34
5          C1-O2-C3-C4 179°; C5-C6-C7-C8 44°; C10-C11-C12-N13 166°; C11-C12-N13-H29 -170°  7.84

### COc1ccc(C2=CCC[C@@H]2[SiH3])cc1

conformer  shape                                 energy above the lowest (kJ/mol)
1          C1-O2-C3-C4 -1°; C5-C6-C7-C8 -173°    0.00
2          C1-O2-C3-C4 -180°; C5-C6-C7-C8 -162°  1.00

### COc1ccc([C@@H]2CCC=C2C2CCC2)cc1

conformer  shape                                                      energy above the lowest (kJ/mol)
1          C1-O2-C3-C4 0°; C5-C6-C7-C8 -117°; C10-C11-C12-C13 10°     0.00
2          C1-O2-C3-C4 -180°; C5-C6-C7-C8 57°; C10-C11-C12-C13 -103°  0.63
3          C1-O2-C3-C4 -178°; C5-C6-C7-C8 -123°; C10-C11-C12-C13 0°   1.22
4          C1-O2-C3-C4 -1°; C5-C6-C7-C8 -117°; C10-C11-C12-C13 139°   2.87
5          C1-O2-C3-C4 179°; C5-C6-C7-C8 -116°; C10-C11-C12-C13 107°  4.85